Computed conformers of CN[C@H]1C[C@](F)(N(C)C)CCC[C@]1(CSc1nc[nH]n1)S(C)(=O)=O (gas phase, atoms numbered as in the SMILES, hydrogens last, machine-learned potential, ±0.004 eV)

{"conformer": "1", "shape": "C1-N2-C3-C4 71°; C4-C5-N7-C8 58°; C12-C13-C14-S15 76°; C13-C14-S15-C16 -110°; C14-S15-C16-N17 4°; hydrogen bond N2-H···O24 2.15 Å", "energy_above_the_lowest_ev": 0.000}
{"conformer": "2", "shape": "C1-N2-C3-C4 68°; C4-C5-N7-C8 62°; C12-C13-C14-S15 -167°; C13-C14-S15-C16 134°; C14-S15-C16-N17 -11°; hydrogen bond N2-H···O23 2.02 Å", "energy_above_the_lowest_ev": 0.107}
{"conformer": "3", "shape": "C1-N2-C3-C4 44°; C4-C5-N7-C8 -180°; C12-C13-C14-S15 -57°; C13-C14-S15-C16 163°; C14-S15-C16-N17 180°; hydrogen bond N2-H···O24 2.21 Å", "energy_above_the_lowest_ev": 0.115}
{"conformer": "4", "shape": "C1-N2-C3-C4 -20°; C4-C5-N7-C8 48°; C12-C13-C14-S15 -56°; C13-C14-S15-C16 169°; C14-S15-C16-N17 3°", "energy_above_the_lowest_ev": 0.218}
{"conformer": "5", "shape": "C1-N2-C3-C4 -15°; C4-C5-N7-C8 49°; C12-C13-C14-S15 -53°; C13-C14-S15-C16 101°; C14-S15-C16-N17 18°", "energy_above_the_lowest_ev": 0.231}